One bond to hydrogen stretched or pressed: calculated positions (Å) and forces (eV/Å, ±0.009); atoms in the order of the SMILES, hydrogens last

molecule	bond	relaxed length (Å)	length (Å)	force on H, away from its neighbour (eV/Å)	energy above the relaxed shape (eV)
CS(=O)(=O)[C@H](Br)CC=O	C8–H16	1.101	0.970	5.997	0.346
C#CCC/C(=N/C[Si](C)(C)C)OC	C4–H18	1.092	1.201	-2.588	0.156

# CS(=O)(=O)[C@H](Br)CC=O

atom x y z Fx Fy Fz
C1 -1.092 -2.142 0.922 -0.001 -0.028 -0.024
S2 -0.206 -1.305 -0.351 0.004 0.022 0.007
O3 1.144 -1.792 -0.355 0.002 -0.004 0.003
O4 -0.981 -1.328 -1.553 -0.003 -0.014 -0.005
C5 -0.078 0.393 0.220 -0.013 -0.013 -0.048
Br6 -1.825 1.148 0.553 0.003 0.005 0.004
C7 0.677 1.190 -0.822 -0.038 -0.063 0.088
C8 1.214 2.486 -0.268 -2.176 -3.749 3.557
O9 1.232 2.757 0.906 -0.026 0.027 0.435
H10 -2.110 -1.773 0.962 -0.006 0.008 0.003
H11 -1.072 -3.191 0.630 -0.003 0.016 0.009
H12 -0.572 -2.004 1.866 0.006 0.000 0.013
H13 0.447 0.388 1.172 0.013 0.001 0.012
H14 1.539 0.609 -1.169 -0.006 -0.006 -0.001
H15 0.054 1.384 -1.695 -0.005 -0.013 -0.004
H16 1.577 3.097 -0.928 2.249 3.811 -4.048

# C#CCC/C(=N/C[Si](C)(C)C)OC

atom x y z Fx Fy Fz
C1 -3.342 0.937 -4.300 -0.036 -0.003 -0.033
C2 -2.565 1.036 -3.384 0.026 0.004 0.032
C3 -1.605 1.126 -2.285 0.018 0.016 -0.083
C4 -0.610 -0.028 -2.329 1.091 0.043 -2.019
C5 0.387 0.039 -1.208 0.064 -0.007 -0.071
N6 0.354 0.978 -0.359 -0.008 -0.002 -0.011
C7 1.319 0.978 0.730 -0.017 0.029 -0.012
Si8 0.556 0.189 2.266 0.013 -0.007 -0.001
C9 0.020 -1.557 1.873 0.016 0.003 0.020
C10 1.842 0.177 3.623 -0.024 -0.004 0.004
C11 -0.924 1.200 2.786 -0.019 -0.011 -0.009
O12 1.332 -0.945 -1.125 -0.016 -0.008 -0.016
C13 1.366 -1.966 -2.113 0.058 -0.027 0.006
H14 -4.034 0.862 -5.101 0.017 0.001 0.016
H15 -2.129 1.120 -1.330 0.018 -0.018 -0.008
H16 -1.070 2.073 -2.331 -0.002 -0.003 0.005
H17 -1.151 -0.976 -2.285 0.058 0.006 -0.093
H18 -0.037 -0.021 -3.384 -1.237 -0.020 2.273
H19 1.550 2.019 0.970 -0.002 -0.023 -0.002
H20 2.255 0.474 0.475 0.006 -0.005 0.001
H21 -0.693 -1.568 1.048 -0.016 0.000 -0.016
H22 0.871 -2.176 1.589 0.001 0.003 -0.006
H23 -0.463 -2.016 2.738 -0.001 -0.003 0.002
H24 2.196 1.186 3.839 0.002 0.007 0.004
H25 2.705 -0.428 3.343 0.007 -0.006 0.000
H26 1.431 -0.234 4.547 0.009 0.002 -0.009
H27 -1.642 1.272 1.968 0.007 -0.001 0.008
H28 -0.630 2.214 3.060 0.001 0.011 0.004
H29 -1.429 0.753 3.643 0.005 0.004 -0.002
H30 1.562 -1.560 -3.105 -0.007 -0.005 0.018
H31 2.185 -2.619 -1.828 -0.025 0.020 -0.002
H32 0.441 -2.541 -2.128 -0.008 0.000 -0.001